**Computed vibrations of NC(=O)CCC(=O)Oc1ccccc1, C10H11NO3 (gas phase, harmonic)**

Vibrational wavenumbers, cm⁻¹: 18, 27, 46, 56, 84, 150, 203, 225, 286, 330, 397, 417, 433, 450, 503, 540, 571, 584, 623, 632, 678, 701, 759, 766, 814, 839, 841, 888, 931, 976, 982, 1004, 1006, 1021, 1044, 1068, 1095, 1130, 1173, 1180, 1189, 1213, 1238, 1251, 1323, 1341, 1348, 1403, 1414, 1466, 1485, 1492, 1530, 1634, 1645, 1650, 1764, 1798, 3060, 3077, 3105, 3143, 3189, 3198, 3207, 3214, 3218, 3574, 3714
Zero-point energy: 124.9 kcal/mol
Entropy at 298.15 K (vibrations below 60 cm^-1 counted as 60): 478.4 J/(mol K)
Rotational constants (GHz): 1.957, 0.296, 0.291